# Conformers of CP(C)CC[C@@H]1CC[C@H]([Si](C)(C)C)CNC1, computed (isolated molecules, atoms numbered as in the SMILES, hydrogens last, ±0.1 kcal/mol)

conformer,shape,energy above the lowest (kcal/mol)
1,C1-P2-C4-C5 -164°; P2-C4-C5-C6 -59°; C4-C5-C6-C7 -66°; C8-C9-Si10-C11 60°,0.00
2,C1-P2-C4-C5 174°; P2-C4-C5-C6 177°; C4-C5-C6-C7 57°; C8-C9-Si10-C11 -178°,0.19
3,C1-P2-C4-C5 75°; P2-C4-C5-C6 -178°; C4-C5-C6-C7 -158°; C8-C9-Si10-C11 46°,0.25
4,C1-P2-C4-C5 50°; P2-C4-C5-C6 -179°; C4-C5-C6-C7 55°; C8-C9-Si10-C11 76°,0.70
5,C1-P2-C4-C5 177°; P2-C4-C5-C6 98°; C4-C5-C6-C7 -62°; C8-C9-Si10-C11 63°,0.75